Computed bonds broken and formed (isolated molecules, 298.15 K, bond dissociation enthalpies in kJ/mol, ±2 kJ/mol)

CSc1ccccc1C + chloromethane (CCl) → methane (C) + Cc1ccccc1SCCl; broken H-C in CSc1ccccc1C 387.5, C-Cl in chloromethane (CCl) 349.7; formed H-C in methane (C) 438.0, C-Cl in Cc1ccccc1SCCl 314.2; ΔH 737.2 - 752.2 = -15.0 kJ/mol

CSc1ccccc1S + hydrogen bromide (Br) → CSc1ccccc1Br + hydrogen sulfide (S); broken C-S in CSc1ccccc1S 368.7, Br-H in hydrogen bromide (Br) 364.7; formed C-Br in CSc1ccccc1Br 334.2, S-H in hydrogen sulfide (S) 380.5; ΔH 733.4 - 714.7 = 18.7 kJ/mol

Cc1ccccc1Br + chloromethane (CCl) → CCc1ccccc1Br + hydrogen chloride (Cl); broken C-H in Cc1ccccc1Br 378.2, C-Cl in chloromethane (CCl) 349.7; formed C-C in CCc1ccccc1Br 326.6, H-Cl in hydrogen chloride (Cl) 431.1; ΔH 727.9 - 757.7 = -29.8 kJ/mol

Cc1ccccc1F + hydrogen fluoride (F) → fluoromethane (CF) + fluorobenzene (Fc1ccccc1); broken C-C in Cc1ccccc1F 444.2, F-H in hydrogen fluoride (F) 570.3; formed C-F in fluoromethane (CF) 461.5, C-H in fluorobenzene (Fc1ccccc1) 481.9; ΔH 1014.5 - 943.4 = 71.1 kJ/mol

Cc1ccccc1N + chlorine (ClCl) → hydrogen chloride (Cl) + Nc1ccccc1CCl; broken H-C in Cc1ccccc1N 374.1, Cl-Cl in chlorine (ClCl) 242.0; formed H-Cl in hydrogen chloride (Cl) 431.1, C-Cl in Nc1ccccc1CCl 305.8; ΔH 616.1 - 736.9 = -120.8 kJ/mol